Calculated tautomeric equilibria (isolated molecules, 298.15 K, from a machine-learned potential, ±2 kJ/mol):

tautomer A: tautomer B | ΔH (A to B) (kJ/mol) | ΔG (A to B) (kJ/mol)
NC1=C(O)CCCC1: NC1CCCCC1=O | -25 | -26
NC1CCCC=C1O: NC1CCCCC1=O | -36 | -39
N=C1CCCCC1O: NC1CCCCC1=O | -16 | -19
NC1=CCCCC1O: NC1CCCCC1=O | -40 | -41
NCC1=C(O)CCC(=C(O)O)C1: NCC1CC(C(=O)O)CCC1=O | -133 | -130
NCC1=C(O)CCC(C(=O)O)C1: NCC1CC(C(=O)O)CCC1=O | -25 | -24
NCC1CC(=C(O)O)CC=C1O: NCC1CC(C(=O)O)CCC1=O | -138 | -140
NCC1CC(=C(O)O)CCC1=O: NCC1CC(C(=O)O)CCC1=O | -106 | -102
NCC1=C(O)CCC(C(F)(F)F)C1: NCC1CC(C(F)(F)F)CCC1=O | -22 | -23
NCC1CC(C(F)(F)F)CC=C1O: NCC1CC(C(F)(F)F)CCC1=O | -29 | -30
N=C(O)C1CCC(O)=C(CN)C1: NCC1CC(C(N)=O)CCC1=O | -83 | -87
NCC1=C(O)CCC(C(N)=O)C1: NCC1CC(C(N)=O)CCC1=O | -24 | -24
NCC1CC(=C(N)O)CCC1=O: NCC1CC(C(N)=O)CCC1=O | -84 | -90
NCC1CC(=C(N)O)CC=C1O: NCC1CC(C(N)=O)CCC1=O | -129 | -133
NCC1CC(=CO)CC=C1O: NCC1CC(C=O)CCC1=O | -66 | -66
NCC1=C(O)CCC(=CO)C1: NCC1CC(C=O)CCC1=O | -56 | -57
NCC1CC(=CO)CCC1=O: NCC1CC(C=O)CCC1=O | -30 | -31
NCC1CC(C=O)CC=C1O: NCC1CC(C=O)CCC1=O | -27 | -29
NCC1=C(O)CCC(CO)C1: NCC1CC(CO)CCC1=O | -27 | -28
NCC1CC(CO)CC=C1O: NCC1CC(CO)CCC1=O | -35 | -37
NCC1=C(O)CCC(Cc2ccccc2)C1: NCC1CC(Cc2ccccc2)CCC1=O | -27 | -27
NCC1CC(Cc2ccccc2)CC=C1O: NCC1CC(Cc2ccccc2)CCC1=O | -32 | -34
NCC1CC(Cl)CC=C1O: NCC1CC(Cl)CCC1=O | -33 | -34
NCC1=C(O)CCC(Cl)C1: NCC1CC(Cl)CCC1=O | -26 | -26
NCC1CCC(O)=C(Br)C1: NCC1CCC(=O)C(Br)C1 | -26 | -26
NCC1CC=C(O)C(Br)C1: NCC1CCC(=O)C(Br)C1 | -34 | -33
NCC1CC=C(O)C(C(=O)O)C1: NCC1CCC(=O)C(C(=O)O)C1 | -37 | -36
NCC1CC=C(O)C(=C(O)O)C1: NCC1CCC(=O)C(C(=O)O)C1 | -106 | -104
NCC1CCC(O)=C(C(=O)O)C1: NCC1CCC(=O)C(C(=O)O)C1 | 13 | 13
NCC1CC=C(O)C(CN)C1: NCC1CCC(=O)C(CN)C1 | -41 | -43
NCC1=C(O)CCC(CN)C1: NCC1CCC(=O)C(CN)C1 | -26 | -27
NCC1CC=C(O)C(Cl)C1: NCC1CCC(=O)C(Cl)C1 | -33 | -34
NCC1CCC(O)=C(Cl)C1: NCC1CCC(=O)C(Cl)C1 | -22 | -22